# Calculated heats of reaction (isolated molecules, 298.15 K, ±4 kJ/mol)

| reaction | type | ΔH (kJ/mol) |
| --- | --- | --- |
| O=[N+]([O-])c1ccsc1-c1cccc(OP(=O)(O)O)c1 + O → O=P(O)(O)Oc1cccc(-c2cccs2)c1 + O[N+](=O)[O-] | reverse of the nitration of the aromatic ring with nitric acid | 118.0 |
| O=[N+]([O-])c1ccc(C(F)(F)F)cc1OP(=O)(O)O + O → O=P(O)(O)Oc1cccc(C(F)(F)F)c1 + O[N+](=O)[O-] | reverse of the nitration of the aromatic ring with nitric acid | 107.3 |